Acidities (calculated, gas phase, 298.15 K, ±0.6 kcal/mol)

CC(=O)CC(=O)C1CO1:

{"ion_formed": "CC(=O)[CH-]C(=O)C1CO1", "atom": "C", "deprotonation_enthalpy_kcal_per_mol": 336.9}
{"ion_formed": "[CH2-]C(=O)CC(=O)C1CO1", "atom": "C", "deprotonation_enthalpy_kcal_per_mol": 356.5}
{"ion_formed": "CC(=O)CC(=O)[C-]1CO1", "atom": "C", "deprotonation_enthalpy_kcal_per_mol": 368.9}

CC(C)(C)c1cccc(NC(=O)CC(=O)O)c1:

{"ion_formed": "CC(C)(C)c1cccc(NC(=O)CC(=O)[O-])c1", "atom": "O", "deprotonation_enthalpy_kcal_per_mol": 325.3}
{"ion_formed": "CC(C)(C)c1cccc([N-]C(=O)CC(=O)O)c1", "atom": "N", "deprotonation_enthalpy_kcal_per_mol": 330.8}
{"ion_formed": "CC(C)(C)c1cccc(NC(=O)[CH-]C(=O)O)c1", "atom": "C", "deprotonation_enthalpy_kcal_per_mol": 334.1}

C=CCCC(=O)C=CS(C)=O:

{"ion_formed": "C=CC[CH-]C(=O)C=CS(C)=O", "atom": "C", "deprotonation_enthalpy_kcal_per_mol": 345.8}
{"ion_formed": "C=CCCC(=O)C=CS([CH2-])=O", "atom": "C", "deprotonation_enthalpy_kcal_per_mol": 365.6}

OCc1ccc2c(-c3ccccc3)c[nH]c2c1:

{"ion_formed": "OCc1ccc2c(-c3ccccc3)c[n-]c2c1", "atom": "N", "deprotonation_enthalpy_kcal_per_mol": 338.9}
{"ion_formed": "[O-]Cc1ccc2c(-c3ccccc3)c[nH]c2c1", "atom": "O", "deprotonation_enthalpy_kcal_per_mol": 367.4}